Proton affinity by substituent (computed, gas phase, 298.15 K, ±2 kJ/mol)

substituent,molecule,product,proton affinity (kJ/mol)
difluoromethyl,C[Si](C)(C)c1cc(C(F)F)n[nH]1,C[Si](C)(C)c1cc(C(F)F)[nH+][nH]1,899.7
acetyl,CC(=O)c1cc([Si](C)(C)C)[nH]n1,CC(=O)c1cc([Si](C)(C)C)[nH][nH+]1,918.0
H,C[Si](C)(C)c1ccn[nH]1,C[Si](C)(C)c1cc[nH+][nH]1,929.5
silyl,C[Si](C)(C)c1cc([SiH3])n[nH]1,C[Si](C)(C)c1cc([SiH3])[nH+][nH]1,936.7
oxiranyl,C[Si](C)(C)c1cc(C2CO2)n[nH]1,C[Si](C)(C)c1cc(C2CO2)[nH+][nH]1,939.2
propargyl,C#CCc1cc([Si](C)(C)C)[nH]n1,C#CCc1cc([Si](C)(C)C)[nH][nH+]1,947.2
carboxymethyl,C[Si](C)(C)c1cc(CC(=O)O)n[nH]1,C[Si](C)(C)c1cc(CC(=O)O)[nH+][nH]1,958.6
2-oxopropyl,CC(=O)Cc1cc([Si](C)(C)C)[nH]n1,CC(=O)Cc1cc([Si](C)(C)C)[nH][nH+]1,966.6

substituent,molecule,product,proton affinity (kJ/mol)
cyano,N#CCS(=O)(=O)NCS,N#CCS(=O)(=[OH+])NCS,765.3
nitro,O=[N+]([O-])CS(=O)(=O)NCS,O=[N+]([O-])CS(=O)(=[OH+])NCS,768.7
fluoro,O=S(=O)(CF)NCS,O=S(=[OH+])(CF)NCS,775.9
trifluoromethyl,O=S(=O)(CC(F)(F)F)NCS,O=S(=[OH+])(CC(F)(F)F)NCS,776.9
H,CS(=O)(=O)NCS,CS(=O)(=[OH+])NCS,786.2
bromo,O=S(=O)(CBr)NCS,O=S(=[OH+])(CBr)NCS,787.2
chloro,O=S(=O)(CCl)NCS,O=S(=[OH+])(CCl)NCS,789.6
hydroxy,O=S(=O)(CO)NCS,O=S(=[OH+])(CO)NCS,791.7
methylsulfonyl,CS(=O)(=O)CS(=O)(=O)NCS,CS(=O)(=O)CS(=O)(=[OH+])NCS,792.3
mercapto,O=S(=O)(CS)NCS,O=S(=[OH+])(CS)NCS,793.8
ethynyl,C#CCS(=O)(=O)NCS,C#CCS(=O)(=[OH+])NCS,802.9
formyl,O=CCS(=O)(=O)NCS,O=CCS(=O)(=[OH+])NCS,805.8
carboxy,O=C(O)CS(=O)(=O)NCS,O=C(O)CS(=O)(=[OH+])NCS,807.8
phenyl,O=S(=O)(Cc1ccccc1)NCS,O=S(=[OH+])(Cc1ccccc1)NCS,809.2
methylthio,CSCS(=O)(=O)NCS,CSCS(=O)(=[OH+])NCS,812.8
methoxy,COCS(=O)(=O)NCS,COCS(=O)(=[OH+])NCS,813.0
vinyl,C=CCS(=O)(=O)NCS,C=CCS(=O)(=[OH+])NCS,814.0
methyl,CCS(=O)(=O)NCS,CCS(=O)(=[OH+])NCS,815.0
amino,NCS(=O)(=O)NCS,NCS(=O)(=[OH+])NCS,820.5
ethyl,CCCS(=O)(=O)NCS,CCCS(=O)(=[OH+])NCS,821.5
isopropyl,CC(C)CS(=O)(=O)NCS,CC(C)CS(=O)(=[OH+])NCS,822.9
cyclopropyl,O=S(=O)(CC1CC1)NCS,O=S(=[OH+])(CC1CC1)NCS,823.5
acetyl,CC(=O)CS(=O)(=O)NCS,CC(=O)CS(=O)(=[OH+])NCS,824.8
benzyl,O=S(=O)(CCc1ccccc1)NCS,O=S(=[OH+])(CCc1ccccc1)NCS,826.2
tert-butyl,CC(C)(C)CS(=O)(=O)NCS,CC(C)(C)CS(=O)(=[OH+])NCS,826.4
acetoxy,CC(=O)OCS(=O)(=O)NCS,CC(=O)OCS(=O)(=[OH+])NCS,828.1
hydroxymethyl,O=S(=O)(CCO)NCS,O=S(=[OH+])(CCO)NCS,834.2